Bond dissociation enthalpies (calculated, gas phase, 298.15 K, from a machine-learned potential, ±0.5 kcal/mol)

**O=[N+]([O-])c1cncc(C(F)(F)F)c1**

bond: radicals formed | bond dissociation enthalpy (kcal/mol)
C-F: O=[N+]([O-])c1cncc([C](F)F)c1 + fluorine atom ([F]) | 118.0
C-H: O=[N+]([O-])c1[c]c(C(F)(F)F)cnc1 + hydrogen atom ([H]) | 117.0
C-H: O=[N+]([O-])c1[c]ncc(C(F)(F)F)c1 + hydrogen atom ([H]) | 110.0
C-H: O=[N+]([O-])c1cn[c]c(C(F)(F)F)c1 + hydrogen atom ([H]) | 109.1
C-C: O=[N+]([O-])c1c[c]cnc1 + F[C](F)F | 108.4
C-N: O=[N+][O-] + FC(F)(F)c1c[c]cnc1 | 70.4

**O=[N+]([O-])c1cncc(C2CC2)c1**

C-C: O=[N+]([O-])c1c[c]cnc1 + [CH]1CC1 | 114.8
C-H: O=[N+]([O-])c1[c]c(C2CC2)cnc1 + hydrogen atom ([H]) | 114.7
C-H: O=[N+]([O-])c1[c]ncc(C2CC2)c1 + hydrogen atom ([H]) | 109.6
C-H: O=[N+]([O-])c1cncc(C2[CH]C2)c1 + hydrogen atom ([H]) | 108.7
C-H: O=[N+]([O-])c1cn[c]c(C2CC2)c1 + hydrogen atom ([H]) | 107.2
C-H: O=[N+]([O-])c1cncc([C]2CC2)c1 + hydrogen atom ([H]) | 98.4
C-N: O=[N+][O-] + [c]1cncc(C2CC2)c1 | 72.3

**O=[N+]([O-])c1cncc(CO)c1**

C-H: O=[N+]([O-])c1[c]c(CO)cnc1 + hydrogen atom ([H]) | 115.2
C-H: O=[N+]([O-])c1[c]ncc(CO)c1 + hydrogen atom ([H]) | 109.5
C-H: O=[N+]([O-])c1cn[c]c(CO)c1 + hydrogen atom ([H]) | 107.4
O-H: [O]Cc1cncc([N+](=O)[O-])c1 + hydrogen atom ([H]) | 105.7
C-C: O=[N+]([O-])c1c[c]cnc1 + [CH2]O | 100.0
C-H: O=[N+]([O-])c1cncc([CH]O)c1 + hydrogen atom ([H]) | 82.3
C-O: [CH2]c1cncc([N+](=O)[O-])c1 + hydroxyl radical ([OH]) | 81.2
C-N: O=[N+][O-] + OCc1c[c]cnc1 | 71.4

**O=[N+]([O-])c1cncc(Cl)c1**

C-H: O=[N+]([O-])c1[c]c(Cl)cnc1 + hydrogen atom ([H]) | 117.2
C-H: O=[N+]([O-])c1[c]ncc(Cl)c1 + hydrogen atom ([H]) | 110.2
C-H: O=[N+]([O-])c1cn[c]c(Cl)c1 + hydrogen atom ([H]) | 109.5
C-Cl: O=[N+]([O-])c1c[c]cnc1 + chlorine atom ([Cl]) | 95.8
C-N: O=[N+][O-] + Clc1c[c]cnc1 | 70.3

**O=[N+]([O-])c1cncc([N+](=O)[O-])c1**

C-H: O=[N+]([O-])c1[c]c([N+](=O)[O-])cnc1 + hydrogen atom ([H]) | 118.7
C-H: O=[N+]([O-])c1[c]ncc([N+](=O)[O-])c1 + hydrogen atom ([H]) | 110.4
C-N: O=[N+][O-] + O=[N+]([O-])c1c[c]cnc1 | 69.4

**OCc1cncc(-c2ccccc2)c1**

C-C: OCc1c[c]cnc1 + phenyl radical ([c]1ccccc1) | 118.4
C-H: OCc1cncc(-c2cc[c]cc2)c1 + hydrogen atom ([H]) | 113.1
C-H: OCc1cncc(-c2c[c]ccc2)c1 + hydrogen atom ([H]) | 112.7
C-H: OCc1[c]c(-c2ccccc2)cnc1 + hydrogen atom ([H]) | 112.7
C-H: OCc1cncc(-c2[c]cccc2)c1 + hydrogen atom ([H]) | 112.6
C-H: OCc1[c]ncc(-c2ccccc2)c1 + hydrogen atom ([H]) | 107.3
C-H: OCc1cn[c]c(-c2ccccc2)c1 + hydrogen atom ([H]) | 106.7
O-H: [O]Cc1cncc(-c2ccccc2)c1 + hydrogen atom ([H]) | 105.3
C-C: [CH2]O + [c]1cncc(-c2ccccc2)c1 | 99.6
C-H: O[CH]c1cncc(-c2ccccc2)c1 + hydrogen atom ([H]) | 83.1
C-O: hydroxyl radical ([OH]) + [CH2]c1cncc(-c2ccccc2)c1 | 81.5